Geometry (computed, isolated molecules, Å, at the energy minimum):

C[Si](C)(C)/C=C/CN, C6H15NSi:

Rotational constants (GHz): 2.837, 0.720, 0.712

23
C[Si](C)(C)/C=C/CN
H 1.6028 -0.2164 -1.9233
H -2.6458 -0.0470 -1.5547
H -2.7968 1.4822 -0.6912
C -0.3092 -0.0263 0.7243
H -0.1451 -2.8569 2.1578
C 0.2814 2.5596 -0.7651
C 0.3207 -1.1896 0.9341
H 0.1539 -1.1436 -2.3156
H 1.8196 -2.7649 3.4283
H -0.8033 0.4228 1.5862
H 0.8442 -1.6867 0.1221
C -2.2088 0.9452 -1.4371
Si -0.4146 0.8320 -0.9239
H 1.3311 2.5367 -0.4706
H -0.2638 3.1318 -0.0128
N 1.7728 -2.2100 2.5846
C 0.3820 -1.9044 2.2482
H 2.2804 -1.3538 2.7647
H 0.4958 0.3598 -3.1678
C 0.5502 -0.1345 -2.1966
H 0.2082 3.0999 -1.7102
H -2.3126 1.4743 -2.3858
H -0.1432 -1.3101 3.0040

C[Si](C)(C)/C=C\CN, C6H15NSi:

Rotational constants (GHz): 2.533, 0.944, 0.912

23
C[Si](C)(C)/C=C\CN
H -0.4419 -0.2213 -2.0279
C 0.3370 -1.6367 1.1143
C -1.3413 2.3269 0.9321
N 0.3925 -3.0734 -0.9175
H 1.2577 -1.1897 -0.7639
Si -0.2743 1.0165 0.1361
H -0.5570 -2.7724 -1.1003
C 1.0796 -2.0516 -0.1223
H 1.3939 2.5960 -0.7801
H 0.2475 -2.4089 1.8759
C -0.2412 -0.4419 1.3102
H -0.9272 2.6447 1.8901
H -0.7696 -0.3176 2.2534
H 2.0596 -2.4488 0.1465
H -2.0370 0.1175 -1.3548
H -1.1254 1.3968 -2.1549
H -1.4206 3.2085 0.2946
H 2.1036 0.9904 -0.6174
C -1.0363 0.5267 -1.5017
H -2.3508 1.9542 1.1124
H 0.3199 -3.9337 -0.3893
H 1.8925 2.0059 0.8059
C 1.4391 1.7118 -0.1415

O=C(Nc1cccc(CO)c1)[C@H]1CC[C@H]1COc1ccccn1, C18H20N2O3:

Rotational constants (GHz): 0.359, 0.211, 0.165

43
O=C(Nc1cccc(CO)c1)[C@H]1CC[C@H]1COc1ccccn1
C 1.7232 -0.6901 0.5005
C 0.2865 3.1686 -0.5949
C -2.5480 -3.1843 -1.9682
H -1.6249 -0.6856 -2.2465
C 1.9312 -2.8688 2.0966
H -0.1658 3.4821 -1.5365
H -3.2570 -1.5209 2.3259
N -1.3064 1.3533 -0.6734
H -1.1912 -4.1608 -2.9787
C -1.8981 0.1396 -0.2825
C -2.3661 -0.0956 1.0127
H -3.0482 -2.8296 -2.8736
H 3.2934 1.4855 0.0844
O 1.5854 0.3826 -0.3114
C 2.2445 4.0766 -0.4068
H -2.2879 0.6766 1.7581
H 0.4086 5.3281 0.0211
H 1.9195 1.8166 1.1445
H 0.8145 4.1337 1.2690
H 1.9782 2.3739 -1.8579
H 0.6913 -3.8885 0.6461
H 3.0976 4.1018 0.2694
C -2.0032 -0.8614 -1.2457
H 2.0402 -3.7078 2.7669
C 1.0754 -1.8659 0.0970
H -3.0917 -4.0533 -1.5911
C 1.7542 2.6740 -0.8352
C 0.8539 4.3539 0.2049
O -1.1917 -3.5251 -2.2605
H 3.1291 -1.5406 3.2813
C 2.5359 -1.6624 2.3846
C -2.5340 -2.1063 -0.9280
C -2.9833 -2.3461 0.3660
H 2.4556 4.7098 -1.2658
N 2.4420 -0.5746 1.5999
H -3.3874 -3.3156 0.6249
C -0.6295 2.2242 0.1454
C 2.2080 1.5969 0.1159
C -2.9047 -1.3381 1.3205
H -1.0143 1.3778 -1.6361
C 1.1844 -2.9659 0.9184
H 0.5054 -1.8937 -0.8188
O -0.7244 2.2258 1.3573

O=C(Nc1cccc(CO)c1)[C@H]1CC[C@@H]1COc1ccccn1, C18H20N2O3:

Rotational constants (GHz): 0.407, 0.223, 0.185

43
O=C(Nc1cccc(CO)c1)[C@H]1CC[C@@H]1COc1ccccn1
H -3.8541 0.9609 -1.6828
H -0.8966 0.4991 -3.3005
C 1.9803 -0.6792 3.0947
C -1.4940 1.6953 -0.1942
H -2.9559 -0.3099 -2.5126
C -0.2849 2.3379 0.0383
C -3.0160 0.2707 -1.5861
O 0.8275 -1.1628 0.3890
H 2.2838 1.2661 4.0699
H 2.3369 -1.7055 -1.5725
C 0.4699 1.6971 -2.1528
C 1.3800 1.1466 2.1083
H 1.9469 -1.2211 4.0369
H -2.5612 -1.1504 -0.3564
H 1.6279 2.8697 -0.7627
C -0.4456 -3.0529 -2.9719
N -0.8978 -2.1466 -0.7917
C -0.0810 -0.9668 1.4797
H 1.2346 1.6936 -2.9169
C 0.6974 2.3527 -0.9507
H 1.5935 -2.8674 -3.6585
C 1.3174 -2.0294 -1.7150
H -0.6621 3.7306 1.5562
H -0.0549 0.0590 3.3395
H -0.8162 -3.5579 -3.8507
C 2.4832 0.7796 3.1180
H 2.5066 -1.2736 2.3498
C -0.7350 1.0338 -2.3729
O 0.6119 2.9745 3.4414
N -0.0510 2.9740 1.2904
H 1.7232 1.0551 1.0807
C 0.6410 -0.1619 2.5280
C 0.8949 -2.6671 -2.8585
C 0.6376 2.4352 2.3498
O -3.3174 -0.5553 -0.4776
C 0.3729 -1.7919 -0.7035
C -1.7274 1.0319 -1.3983
H 3.5105 0.9666 2.8159
H -0.3824 -1.9408 1.8714
H -2.2463 1.6724 0.5840
H -2.3375 -3.0409 -1.9597
C -1.2897 -2.7713 -1.9203
H -0.9707 -0.4497 1.1248